# Bonds broken and formed (calculated, isolated molecules, 298.15 K, bond dissociation enthalpies in kcal/mol, ±0.6 kcal/mol)

CC(=O)NCOC(=O)C(O)CO + O (water) -> CC(=O)NO + COC(=O)C(O)CO; broken N-C in CC(=O)NCOC(=O)C(O)CO 99.6, O-H in O (water) 118.6; formed N-O in CC(=O)NO 70.3, C-H in COC(=O)C(O)CO 100.3; ΔH 218.2 - 170.6 = 47.6 kcal/mol